Reaction thermochemistry, calculated (gas phase, 298.15 K, ±0.9 kcal/mol):

reaction	heat of reaction (kcal/mol)	ΔG (kcal/mol)
CC(=O)CNC(=O)NCc1ccccc1 + C#N (hydrogen cyanide) → CC(O)(C#N)CNC(=O)NCc1ccccc1	-12.8	0.2
CC(=O)CNC(=O)NCc1ccccc1 + NO (hydroxylamine) → CC(CNC(=O)NCc1ccccc1)=NO + O (water)	-9.9	-7.2
CC(=O)CNC(=O)NCc1ccccc1 + O[N+](=O)[O-] (nitric acid) → CC(=O)CNC(=O)NCc1ccccc1[N+](=O)[O-] + O (water)	-30.3	-28.2
CC(=O)CNC(=O)NCc1ccccc1 + ClCl (chlorine) → CC(=O)CNC(=O)NCc1ccc(Cl)cc1 + Cl (hydrogen chloride)	-28.7	-27.7